Computed proton affinities (gas phase, 298.15 K, ±0.5 kcal/mol):

C=C(C)C1C=CCCC1CC#N

| ion formed | atom | proton affinity (kcal/mol) |
| --- | --- | --- |
| C=C(C)C1C=CCCC1CC#[NH+] | N | 195.2 |

C=CC1C=CCCC1B(O)O

| ion formed | atom | proton affinity (kcal/mol) |
| --- | --- | --- |
| C=CC1C=CCCC1B(O)[OH2+] | O | 193.4 |

C=CC1C=CCCC1COC

| ion formed | atom | proton affinity (kcal/mol) |
| --- | --- | --- |
| C=CC1C=CCCC1C[OH+]C | O | 206.1 |